Electron affinities of radicals (calculated, gas phase, 298.15 K, ±0.02 eV):

{"radical": "[O]S(=O)(=O)OCS", "anion": "O=S(=O)([O-])OCS", "electron_affinity_ev": 5.008}
{"radical": "O=S(=O)(O)OC[S]", "anion": "O=S(=O)(O)OC[S-]", "electron_affinity_ev": 3.650}
{"radical": "[CH2]C(=O)CC=C(C(=O)OC)C1CC1", "anion": "[CH2-]C(=O)CC=C(C(=O)OC)C1CC1", "electron_affinity_ev": 2.201}
{"radical": "[N-]=[N+]=NC(=O)[C]1CC(CN)CO1", "anion": "[N-]=[N+]=NC(=O)[C-]1CC(CN)CO1", "electron_affinity_ev": 1.592}
{"radical": "CC(C)C[N]C(=O)C(N)Cl", "anion": "CC(C)C[N-]C(=O)C(N)Cl", "electron_affinity_ev": 3.192}